## Computed electron affinities of radicals (gas phase, 298.15 K, from a machine-learned potential, ±0.5 kcal/mol)

{"radical": "NC(=O)[CH]C=C=CC=O", "anion": "NC(=O)[CH-]C=C=CC=O", "electron_affinity_kcal_per_mol": 50.1}
{"radical": "[NH]C(=O)CC=C=CC=O", "anion": "[NH-]C(=O)CC=C=CC=O", "electron_affinity_kcal_per_mol": 77.6}
{"radical": "C#CC1=NC=N[N]1", "anion": "C#Cc1ncn[n-]1", "electron_affinity_kcal_per_mol": 82.3}
{"radical": "[C]#Cc1ncn[nH]1", "anion": "[C-]#Cc1ncn[nH]1", "electron_affinity_kcal_per_mol": 86.8}